Calculated reaction enthalpies from bond strengths (gas phase, 298.15 K, bond dissociation enthalpies in kcal/mol, from a machine-learned potential, ±0.5 kcal/mol)

C=CCOC(=O)CC=O + Cl (hydrogen chloride) -> O=CCCl + C=CCOC=O
Broken: C-C in C=CCOC(=O)CC=O 84.4, Cl-H in Cl (hydrogen chloride) 103.0
Formed: C-Cl in O=CCCl 74.6, C-H in C=CCOC=O 99.0
ΔH = 187.4 - 173.6 = 13.8 kcal/mol